Isomers, calculated (gas phase, 298.15 K, machine-learned potential, ±0.009 eV)

C4H4FNO2

isomer: ΔH relative to the lowest isomer listed (eV)
- O=C(O)/N=C/C=C/F: 0.000
- O=C(O)/N=C/C=C\F: 0.035
- O=C(O)/N=C\C=C\F: 0.079
- O=C(O)/N=C\C=C/F: 0.092

C8H13NO2

- C=CCCO/C=C\NC(C)=O: 0.000
- C=CCCO/C=C/NC(C)=O: 0.162

C7H10O2

- C=C(C)CO/C=C/C=O: 0.000
- C=C(C)CO/C=C\C=O: 0.118

C10H11ClO

- O[C@@H](Cl)/C=C/Cc1ccccc1: 0.000
- O[C@@H](Cl)/C=C\Cc1ccccc1: 0.055